# Geometry, calculated (isolated molecules, Å, at the energy minimum)

33
C13H18N2
C 2.90 -0.65 2.03
H 0.87 -0.63 0.27
H -1.19 -2.46 -3.34
H -4.01 0.74 -3.11
C -3.18 0.18 -2.70
H -3.05 1.43 -0.96
C -2.64 0.57 -1.48
H -2.55 -1.88 -5.31
C -1.60 -1.60 -2.83
H -3.65 -0.50 -5.27
H -1.62 1.03 0.94
H 1.58 2.72 4.73
C 2.13 0.63 2.20
H 2.64 -1.44 2.72
H 3.46 1.39 3.69
H 4.11 -0.04 0.42
C -2.67 -0.91 -3.40
C 3.85 -0.83 1.12
C -3.28 -1.35 -4.70
H 0.17 1.11 2.54
H 2.08 0.49 4.33
C -1.56 -0.12 -0.91
C -1.01 0.35 0.36
N 1.58 2.43 3.76
H 2.47 1.35 1.44
H 4.40 -1.76 1.05
H 1.96 3.19 3.22
C -1.06 -1.22 -1.61
C 2.39 1.22 3.58
H -0.25 -1.80 -1.19
H -4.12 -2.03 -4.53
N 0.70 0.38 2.09
C 0.20 0.01 0.84
SMILES: C=C[C@H](CN)N/C=C/c1ccc(C)cc1